Computed conformers (gas phase, atoms numbered as in the SMILES, hydrogens last, from a machine-learned potential, ±0.1 kcal/mol):

**O=C(Nc1ncno1)c1cnncn1**

conformer,shape,relative energy (kcal/mol)
1,O1-C2-N3-C4 0°; C2-N3-C4-N5 178°; O1-C2-C9-C10 -1°,0.00
2,O1-C2-N3-C4 0°; C2-N3-C4-N5 0°; O1-C2-C9-C10 0°,0.96
3,O1-C2-N3-C4 157°; C2-N3-C4-N5 -12°; O1-C2-C9-C10 -45°,5.12
4,O1-C2-N3-C4 162°; C2-N3-C4-N5 159°; O1-C2-C9-C10 -33°,5.28

**O=C(Nc1ncns1)[C@@]12CCCC[C@@H]1CCNC2**

conformer,shape,relative energy (kcal/mol)
1,O1-C2-N3-C4 1°; C2-N3-C4-N5 178°; O1-C2-C9-C10 -157°; C2 on C9 axial; C18 on C9 equatorial; C15 on C14 axial; C2 on C9 equatorial; C10 on C9 axial; C13 on C14 equatorial,0.00
2,O1-C2-N3-C4 0°; C2-N3-C4-N5 -180°; O1-C2-C9-C10 108°; C2 on C9 equatorial; C18 on C9 axial; C15 on C14 equatorial; C2 on C9 axial; C10 on C9 equatorial; C13 on C14 axial,0.56
3,O1-C2-N3-C4 -1°; C2-N3-C4-N5 -179°; O1-C2-C9-C10 40°; C2 on C9 axial; C18 on C9 equatorial; C15 on C14 axial; C2 on C9 equatorial; C10 on C9 axial; C13 on C14 equatorial,0.59
4,O1-C2-N3-C4 1°; C2-N3-C4-N5 180°; O1-C2-C9-C10 117°,5.38
5,O1-C2-N3-C4 3°; C2-N3-C4-N5 178°; O1-C2-C9-C10 -102°,5.97

**O=C(Nc1ncns1)[C@@]12CCCC[C@H]1CCNC2**

conformer,shape,relative energy (kcal/mol)
1,O1-C2-N3-C4 0°; C2-N3-C4-N5 -180°; O1-C2-C9-C10 -28°; C2 on C9 axial; C18 on C9 equatorial; C15 on C14 equatorial; C2 on C9 axial; C10 on C9 equatorial; C13 on C14 equatorial; hydrogen bond N3-H···N17 1.86 Å,0.00
2,O1-C2-N3-C4 -1°; C2-N3-C4-N5 -180°; O1-C2-C9-C10 -114°; C2 on C9 axial; C18 on C9 equatorial; C15 on C14 equatorial; C2 on C9 axial; C10 on C9 equatorial; C13 on C14 equatorial,3.45
3,O1-C2-N3-C4 -1°; C2-N3-C4-N5 -179°; O1-C2-C9-C10 -27°; hydrogen bond N3-H···N17 1.88 Å,3.98
4,O1-C2-N3-C4 0°; C2-N3-C4-N5 180°; O1-C2-C9-C10 92°; C2 on C9 axial; C18 on C9 equatorial; C15 on C14 equatorial; C2 on C9 axial; C10 on C9 equatorial; C13 on C14 equatorial,6.06

**O=C(Nc1ncns1)C1CCCCC1**

conformer,shape,relative energy (kcal/mol)
1,O1-C2-N3-C4 -1°; C2-N3-C4-N5 -179°; O1-C2-C9-C10 75°; C2 on C9 equatorial,0.00
2,O1-C2-N3-C4 0°; C2-N3-C4-N5 180°; O1-C2-C9-C10 -116°; C2 on C9 equatorial,0.89
3,O1-C2-N3-C4 177°; C2-N3-C4-N5 -178°; O1-C2-C9-C10 97°; C2 on C9 equatorial,5.83
4,O1-C2-N3-C4 2°; C2-N3-C4-N5 179°; O1-C2-C9-C10 -109°,5.88
5,O1-C2-N3-C4 176°; C2-N3-C4-N5 2°; O1-C2-C9-C10 101°; C2 on C9 equatorial,6.31

**O=C(Nc1ncns1)c1cnsn1**

conformer,shape,relative energy (kcal/mol)
1,O1-C2-N3-C4 0°; C2-N3-C4-N5 -180°; O1-C2-C9-C10 0°,0.00
2,O1-C2-N3-C4 0°; C2-N3-C4-N5 179°; O1-C2-C9-C10 150°,6.80

**O=C(Nc1ncoc1/N=C/[C@@H]1C[C@H]2C[C@H]2O1)c1cn[nH]c1**

conformer,shape,relative energy (kcal/mol)
1,O1-C2-N3-C4 6°; C2-N3-C4-N5 139°; O7-C8-N9-C10 158°; N9-C10-C11-C12 -100°; O1-C2-C17-C18 169°,0.00
2,O1-C2-N3-C4 7°; C2-N3-C4-N5 136°; O7-C8-N9-C10 159°; N9-C10-C11-C12 -25°; O1-C2-C17-C18 171°,0.08
3,O1-C2-N3-C4 -7°; C2-N3-C4-N5 -138°; O7-C8-N9-C10 -159°; N9-C10-C11-C12 -19°; O1-C2-C17-C18 -171°,0.55
4,O1-C2-N3-C4 -4°; C2-N3-C4-N5 -127°; O7-C8-N9-C10 7°; N9-C10-C11-C12 -104°; O1-C2-C17-C18 16°,1.02
5,O1-C2-N3-C4 160°; C2-N3-C4-N5 -36°; O7-C8-N9-C10 -1°; N9-C10-C11-C12 -109°; O1-C2-C17-C18 153°,1.83